Geometry of O=C(CCO)/N=C/Cl, C4H6ClNO2, computed (isolated molecules, Å, at the energy minimum):

Rotational constants (GHz): 5.893, 0.633, 0.612

14
O=C(CCO)/N=C/Cl C4H6ClNO2
O -1.2989 0.1398 0.8006
C -0.6006 -0.2624 -0.1012
C 0.8809 -0.4840 0.0097
C 1.4048 -0.1564 1.3954
O 1.2160 1.2050 1.7251
N -1.1361 -0.6244 -1.3661
C -1.8690 0.2368 -1.9165
Cl -2.6366 -0.0769 -3.4185
H 1.3696 0.1375 -0.7444
H 1.0850 -1.5215 -0.2618
H 0.9251 -0.8050 2.1322
H 2.4764 -0.3392 1.4308
H 0.2688 1.3260 1.8341
H -2.0854 1.2247 -1.5194